# Electron affinities of radicals, calculated (isolated molecules, 298.15 K, machine-learned potential, ±0.02 eV)

radical: anion | electron affinity (eV)
NC(=O)[C]1CCC(F)C1: NC(=O)[C-]1CCC(F)C1 | 1.442
[CH2]C(=O)N1CC(CC)C1: [CH2-]C(=O)N1CC(CC)C1 | 1.608
C=CCO[C](C=C)C(=O)O: C=CCO[C-](C=C)C(=O)O | 1.757
C=C(C)CC(C)OC(=O)[CH]C1CCC1: C=C(C)CC(C)OC(=O)[CH-]C1CCC1 | 1.811
CCCC([NH])(O)c1cccs1: CCCC([NH-])(O)c1cccs1 | 1.835
CCSC(=O)[CH]C(C)(C)C: CCSC(=O)[CH-]C(C)(C)C | 2.078
O=C([CH]Cc1ccccc1)OCBr: O=C([CH-]Cc1ccccc1)OCBr | 2.361
CCCC(N)([O])c1cccs1: CCCC(N)([O-])c1cccs1 | 2.590
[NH]C(=O)C1CCC(F)C1: [NH-]C(=O)C1CCC(F)C1 | 3.049
COC1=Nc2ccc(C(=O)O)cc2[N]1: COc1nc2ccc(C(=O)O)cc2[n-]1 | 3.349
COc1nc2ccc(C([O])=O)cc2[nH]1: COc1nc2ccc(C(=O)[O-])cc2[nH]1 | 3.522
COC(=O)C(CBr)C(=O)[N]CCO: COC(=O)C(CBr)C(=O)[N-]CCO | 3.632